# Bond dissociation enthalpies, calculated (isolated molecules, 298.15 K, machine-learned potential, ±2 kJ/mol)

## OCCCc1ccc(F)cc1

| bond | radicals formed | bond dissociation enthalpy (kJ/mol) |
| --- | --- | --- |
| C-C | [CH2]CO + [CH2]c1ccc(F)cc1 | 328 |
| C-C | [CH2]O + [CH2]Cc1ccc(F)cc1 | 366 |
| C-H | OCC[CH]c1ccc(F)cc1 + hydrogen atom ([H]) | 372 |
| C-O | hydroxyl radical ([OH]) + [CH2]CCc1ccc(F)cc1 | 397 |
| C-H | O[CH]CCc1ccc(F)cc1 + hydrogen atom ([H]) | 399 |
| C-H | OC[CH]Cc1ccc(F)cc1 + hydrogen atom ([H]) | 418 |
| C-C | [CH2]CCO + Fc1cc[c]cc1 | 436 |
| O-H | [O]CCCc1ccc(F)cc1 + hydrogen atom ([H]) | 439 |
| C-H | OCCCc1[c]cc(F)cc1 + hydrogen atom ([H]) | 471 |
| C-H | OCCCc1c[c]c(F)cc1 + hydrogen atom ([H]) | 481 |
| C-F | OCCCc1cc[c]cc1 + fluorine atom ([F]) | 530 |

## OCCCc1ccncc1

| bond | radicals formed | bond dissociation enthalpy (kJ/mol) |
| --- | --- | --- |
| C-C | [CH2]CO + [CH2]c1ccncc1 | 332 |
| C-C | [CH2]O + [CH2]Cc1ccncc1 | 367 |
| C-H | OCC[CH]c1ccncc1 + hydrogen atom ([H]) | 374 |
| C-O | hydroxyl radical ([OH]) + [CH2]CCc1ccncc1 | 397 |
| C-H | O[CH]CCc1ccncc1 + hydrogen atom ([H]) | 398 |
| C-H | OC[CH]Cc1ccncc1 + hydrogen atom ([H]) | 420 |
| C-C | [CH2]CCO + [c]1ccncc1 | 433 |
| O-H | [O]CCCc1ccncc1 + hydrogen atom ([H]) | 440 |
| C-H | OCCCc1c[c]ncc1 + hydrogen atom ([H]) | 448 |
| C-H | OCCCc1[c]cncc1 + hydrogen atom ([H]) | 472 |

## OCCCl

| bond | radicals formed | bond dissociation enthalpy (kJ/mol) |
| --- | --- | --- |
| C-Cl | [CH2]CO + chlorine atom ([Cl]) | 360 |
| C-C | [CH2]O + [CH2]Cl | 363 |
| C-H | O[CH]CCl + hydrogen atom ([H]) | 395 |
| C-O | hydroxyl radical ([OH]) + [CH2]CCl | 397 |
| C-H | OC[CH]Cl + hydrogen atom ([H]) | 415 |
| O-H | [O]CCCl + hydrogen atom ([H]) | 446 |

## OCCOC(F)(F)F

| bond | radicals formed | bond dissociation enthalpy (kJ/mol) |
| --- | --- | --- |
| C-C | [CH2]O + [CH2]OC(F)(F)F | 371 |
| C-O | hydroxyl radical ([OH]) + [CH2]COC(F)(F)F | 400 |
| C-H | O[CH]COC(F)(F)F + hydrogen atom ([H]) | 402 |
| C-O | [CH2]CO + [O]C(F)(F)F | 418 |
| C-H | OC[CH]OC(F)(F)F + hydrogen atom ([H]) | 422 |
| C-O | [O]CCO + F[C](F)F | 439 |
| O-H | [O]CCOC(F)(F)F + hydrogen atom ([H]) | 449 |
| C-F | OCCO[C](F)F + fluorine atom ([F]) | 536 |

## OCC[SiH3]

| bond | radicals formed | bond dissociation enthalpy (kJ/mol) |
| --- | --- | --- |
| C-C | [CH2]O + [CH2][SiH3] | 350 |
| C-Si | [CH2]CO + [SiH3] | 359 |
| C-O | hydroxyl radical ([OH]) + [CH2]C[SiH3] | 384 |
| Si-H | OCC[SiH2] + hydrogen atom ([H]) | 387 |
| C-H | O[CH]C[SiH3] + hydrogen atom ([H]) | 392 |
| C-H | OC[CH][SiH3] + hydrogen atom ([H]) | 407 |
| O-H | [O]CC[SiH3] + hydrogen atom ([H]) | 443 |

## (2-hydroxyethyl)benzene (OCCc1ccccc1)

| bond | radicals formed | bond dissociation enthalpy (kJ/mol) |
| --- | --- | --- |
| C-C | [CH2]O + benzyl radical ([CH2]c1ccccc1) | 316 |
| C-H | OC[CH]c1ccccc1 + hydrogen atom ([H]) | 378 |
| C-H | O[CH]Cc1ccccc1 + hydrogen atom ([H]) | 399 |
| C-O | hydroxyl radical ([OH]) + [CH2]Cc1ccccc1 | 400 |
| C-C | [CH2]CO + phenyl radical ([c]1ccccc1) | 435 |
| O-H | [O]CCc1ccccc1 + hydrogen atom ([H]) | 443 |
| C-H | OCCc1[c]cccc1 + hydrogen atom ([H]) | 471 |
| C-H | OCCc1c[c]ccc1 + hydrogen atom ([H]) | 471 |
| C-H | OCCc1cc[c]cc1 + hydrogen atom ([H]) | 473 |